Computed conformers (gas phase, atoms numbered as in the SMILES, hydrogens last, machine-learned potential, ±0.004 eV)

**C=C/C=C(\CC=C)C(=O)COC**

conformer: shape, relative energy (eV)
1: C1-C2-C3-C4 -179°; C3-C4-C5-C6 83°; C4-C5-C6-C7 -11°; C3-C4-C8-O9 171°; C4-C8-C10-O11 -53°, 0.000
2: C1-C2-C3-C4 -179°; C3-C4-C5-C6 -88°; C4-C5-C6-C7 122°; C3-C4-C8-O9 168°; C4-C8-C10-O11 -53°, 0.046
3: C1-C2-C3-C4 -180°; C3-C4-C5-C6 -85°; C4-C5-C6-C7 9°; C3-C4-C8-O9 -177°; C4-C8-C10-O11 177°, 0.047
4: C1-C2-C3-C4 -179°; C3-C4-C5-C6 -98°; C4-C5-C6-C7 121°; C3-C4-C8-O9 -177°; C4-C8-C10-O11 59°, 0.059

**CC(=O)N/C=C/[C@@H](C=O)C1CC1**

1: C1-C2-N4-C5 178°; C2-N4-C5-C6 179°; C5-C6-C7-C8 -119°; C6-C7-C8-O9 -106°; C6-C7-C10-C11 85°, 0.000
2: C1-C2-N4-C5 178°; C2-N4-C5-C6 -178°; C5-C6-C7-C8 111°; C6-C7-C8-O9 111°; C6-C7-C10-C11 151°, 0.010
3: C1-C2-N4-C5 180°; C2-N4-C5-C6 -179°; C5-C6-C7-C8 138°; C6-C7-C8-O9 5°; C6-C7-C10-C11 -32°, 0.030
4: C1-C2-N4-C5 -180°; C2-N4-C5-C6 -178°; C5-C6-C7-C8 116°; C6-C7-C8-O9 -125°; C6-C7-C10-C11 88°, 0.034
5: C1-C2-N4-C5 -178°; C2-N4-C5-C6 179°; C5-C6-C7-C8 116°; C6-C7-C8-O9 123°; C6-C7-C10-C11 -27°, 0.039

**CC(=O)N/C=C\[C@@H](C=O)C1CC1**

1: C1-C2-N4-C5 172°; C2-N4-C5-C6 178°; C5-C6-C7-C8 66°; C6-C7-C8-O9 -93°; C6-C7-C10-C11 157°; hydrogen bond N4-H···O9 2.06 Å, 0.000
2: C1-C2-N4-C5 176°; C2-N4-C5-C6 175°; C5-C6-C7-C8 69°; C6-C7-C8-O9 -94°; C6-C7-C10-C11 33°; hydrogen bond N4-H···O9 2.07 Å, 0.036
3: C1-C2-N4-C5 -178°; C2-N4-C5-C6 -178°; C5-C6-C7-C8 -61°; C6-C7-C8-O9 94°; C6-C7-C10-C11 85°; hydrogen bond N4-H···O9 2.02 Å, 0.066
4: C1-C2-N4-C5 -175°; C2-N4-C5-C6 -177°; C5-C6-C7-C8 -61°; C6-C7-C8-O9 93°; C6-C7-C10-C11 154°; hydrogen bond N4-H···O9 2.02 Å, 0.066
5: C1-C2-N4-C5 -1°; C2-N4-C5-C6 172°; C5-C6-C7-C8 69°; C6-C7-C8-O9 -93°; C6-C7-C10-C11 158°; hydrogen bond N4-H···O9 2.15 Å, 0.136

**CC(C)c1nccc(C(F)F)n1**

1: C1-C2-C4-N5 62°; C7-C8-C9-F10 60°, 0.000
2: C1-C2-C4-N5 -118°; C7-C8-C9-F10 -58°, 0.001